Conformers of C[C@@H]1N[C@H](N(C)C)N(CO)[C@@]1(Sc1nncs1)B(O)OC#N (computed, isolated molecules, atoms numbered as in the SMILES, hydrogens last, from a machine-learned potential, ±0.004 eV):

conformer: shape | ΔE (eV)
1: N3-C4-N5-C6 73°; C4-N8-C9-O10 80°; N8-C9-O10-H37 -74°; N8-C11-S12-C13 63°; C11-S12-C13-N14 -93°; hydrogen bond O19-H···O10 1.70 Å | 0.000
2: N3-C4-N5-C6 68°; C4-N8-C9-O10 -98°; N8-C9-O10-H37 -49°; N8-C11-S12-C13 -45°; C11-S12-C13-N14 62°; hydrogen bond O10-H···N14 1.96 Å | 0.399
3: N3-C4-N5-C6 71°; C4-N8-C9-O10 71°; N8-C9-O10-H37 -85°; N8-C11-S12-C13 -171°; C11-S12-C13-N14 122° | 0.407
4: N3-C4-N5-C6 162°; C4-N8-C9-O10 -82°; N8-C9-O10-H37 -58°; N8-C11-S12-C13 53°; C11-S12-C13-N14 116° | 0.466